Computed length of the C-C bond by substituent (gas phase):

{"substituent": "H", "molecule": "CC#CC(C)=N", "length_of_the_c_c_bond_angstrom": 1.498}
{"substituent": "cyclobutyl", "molecule": "CC#CC(=N)CC1CCC1", "length_of_the_c_c_bond_angstrom": 1.502}
{"substituent": "propargyl", "molecule": "C#CCCC(=N)C#CC", "length_of_the_c_c_bond_angstrom": 1.502}
{"substituent": "difluoromethyl", "molecule": "CC#CC(=N)CC(F)F", "length_of_the_c_c_bond_angstrom": 1.504}
{"substituent": "aminomethyl", "molecule": "CC#CC(=N)CCN", "length_of_the_c_c_bond_angstrom": 1.505}
{"substituent": "trifluoromethoxy", "molecule": "CC#CC(=N)COC(F)(F)F", "length_of_the_c_c_bond_angstrom": 1.510}